Relaxed molecules: computed positions (Å); atoms in the order of the SMILES, hydrogens last

O=C[C@@H]1C[C@H]1F

| atom | x (Å) | y (Å) | z (Å) |
| --- | --- | --- | --- |
| O1 | -1.915 | 0.301 | -0.959 |
| C2 | -1.278 | -0.682 | -0.651 |
| C3 | 0.007 | -0.609 | 0.071 |
| C4 | 0.245 | 0.601 | 0.973 |
| C5 | 0.932 | 0.514 | -0.322 |
| F6 | 2.264 | 0.233 | -0.318 |
| H7 | -1.636 | -1.689 | -0.916 |
| H8 | 0.484 | -1.535 | 0.353 |
| H9 | 0.837 | 0.421 | 1.856 |
| H10 | -0.577 | 1.296 | 1.054 |
| H11 | 0.636 | 1.149 | -1.142 |

Double bond: O1=C2

O=[N+]([O-])c1ccc([C@@H](O)CO)cc1

| atom | x (Å) | y (Å) | z (Å) |
| --- | --- | --- | --- |
| O1 | 1.529 | 0.409 | 4.328 |
| N2 | 0.500 | 0.803 | 3.800 |
| O3 | -0.430 | 1.331 | 4.393 |
| C4 | 0.369 | 0.629 | 2.348 |
| C5 | -0.801 | 1.043 | 1.730 |
| C6 | -0.914 | 0.871 | 0.358 |
| C7 | 0.120 | 0.292 | -0.378 |
| C8 | -0.060 | 0.066 | -1.853 |
| O9 | 1.198 | -0.110 | -2.463 |
| C10 | -0.925 | -1.160 | -2.093 |
| O11 | -1.009 | -1.312 | -3.504 |
| C12 | 1.286 | -0.107 | 0.272 |
| C13 | 1.418 | 0.060 | 1.644 |
| H14 | -1.588 | 1.488 | 2.317 |
| H15 | -1.814 | 1.199 | -0.146 |
| H16 | -0.572 | 0.932 | -2.288 |
| H17 | 1.021 | -0.450 | -3.346 |
| H18 | -0.445 | -2.025 | -1.629 |
| H19 | -1.913 | -1.013 | -1.649 |
| H20 | -1.371 | -2.174 | -3.704 |
| H21 | 2.090 | -0.536 | -0.307 |
| H22 | 2.312 | -0.237 | 2.168 |

Double bond: O1=N2
Aromatic bonds: C4:C5, C4:C13, C5:C6, C6:C7, C7:C12, C12:C13

C8 [C@@H]: H16, O9, C10 clockwise seen from C7

CP(C)[C@@H](O)[C@@H](O)C[Si](C)(C)C

| atom | x (Å) | y (Å) | z (Å) |
| --- | --- | --- | --- |
| C1 | -3.021 | -3.273 | 0.820 |
| P2 | -1.846 | -2.050 | 1.512 |
| C3 | -3.018 | -0.755 | 2.066 |
| C4 | -1.238 | -1.293 | -0.069 |
| O5 | -2.319 | -0.711 | -0.781 |
| C6 | -0.121 | -0.283 | 0.218 |
| O7 | 0.976 | -0.956 | 0.825 |
| C8 | 0.403 | 0.389 | -1.040 |
| Si9 | 1.948 | 1.444 | -0.773 |
| C10 | 3.485 | 0.390 | -0.724 |
| C11 | 1.757 | 2.403 | 0.819 |
| C12 | 2.065 | 2.633 | -2.212 |
| H13 | -2.470 | -4.072 | 0.327 |
| H14 | -3.698 | -2.805 | 0.107 |
| H15 | -3.598 | -3.714 | 1.632 |
| H16 | -3.714 | -0.481 | 1.275 |
| H17 | -2.470 | 0.131 | 2.384 |
| H18 | -3.569 | -1.133 | 2.926 |
| H19 | -0.787 | -2.113 | -0.644 |
| H20 | -1.978 | -0.397 | -1.623 |
| H21 | -0.512 | 0.489 | 0.893 |
| H22 | 0.628 | -1.488 | 1.550 |
| H23 | -0.371 | 1.045 | -1.449 |
| H24 | 0.623 | -0.375 | -1.796 |
| H25 | 4.377 | 1.008 | -0.616 |
| H26 | 3.590 | -0.190 | -1.642 |
| H27 | 3.439 | -0.309 | 0.110 |
| H28 | 1.698 | 1.725 | 1.671 |
| H29 | 0.855 | 3.018 | 0.808 |
| H30 | 2.608 | 3.068 | 0.976 |
| H31 | 2.960 | 3.253 | -2.136 |
| H32 | 1.201 | 3.299 | -2.251 |
| H33 | 2.115 | 2.098 | -3.163 |

C4 [C@@H]: H19, O5, C6 clockwise seen from P2
C6 [C@@H]: H21, O7, C8 clockwise seen from C4

C=CCOC/C=C\Br

| atom | x (Å) | y (Å) | z (Å) |
| --- | --- | --- | --- |
| C1 | 0.804 | -1.835 | 1.424 |
| C2 | 1.329 | -1.448 | 0.263 |
| C3 | 0.512 | -1.014 | -0.913 |
| O4 | 0.878 | 0.286 | -1.362 |
| C5 | 0.409 | 1.313 | -0.503 |
| C6 | -1.056 | 1.546 | -0.704 |
| C7 | -2.018 | 1.486 | 0.212 |
| Br8 | -1.726 | 1.109 | 2.039 |
| H9 | -0.266 | -1.839 | 1.580 |
| H10 | 1.428 | -2.159 | 2.245 |
| H11 | 2.404 | -1.432 | 0.125 |
| H12 | -0.555 | -1.055 | -0.669 |
| H13 | 0.694 | -1.668 | -1.766 |
| H14 | 0.627 | 1.084 | 0.541 |
| H15 | 0.964 | 2.207 | -0.784 |
| H16 | -1.369 | 1.766 | -1.718 |
| H17 | -3.059 | 1.658 | -0.008 |

Double bonds: C1=C2, C6=C7

C6=C7 Z: C5 and Br8 on the same side

C=C/C=C/[C@@H](O)CF

| atom | x (Å) | y (Å) | z (Å) |
| --- | --- | --- | --- |
| C1 | 2.487 | 0.614 | -2.297 |
| C2 | 1.651 | 1.006 | -1.328 |
| C3 | 0.565 | 0.182 | -0.830 |
| C4 | -0.272 | 0.579 | 0.136 |
| C5 | -1.394 | -0.251 | 0.670 |
| O6 | -1.494 | -1.453 | -0.064 |
| C7 | -1.162 | -0.554 | 2.134 |
| F8 | -2.246 | -1.288 | 2.610 |
| H9 | 2.383 | -0.358 | -2.761 |
| H10 | 3.287 | 1.251 | -2.644 |
| H11 | 1.774 | 1.985 | -0.877 |
| H12 | 0.428 | -0.797 | -1.273 |
| H13 | -0.156 | 1.561 | 0.582 |
| H14 | -2.329 | 0.318 | 0.592 |
| H15 | -2.166 | -1.989 | 0.363 |
| H16 | -0.268 | -1.164 | 2.257 |
| H17 | -1.088 | 0.357 | 2.726 |

Double bonds: C1=C2, C3=C4

C5 [C@@H]: H14, O6, C7 clockwise seen from C4
C3=C4 E: C2 and C5 on opposite sides

CC#CC/C(CO)=N/O

| atom | x (Å) | y (Å) | z (Å) |
| --- | --- | --- | --- |
| C1 | 0.457 | -1.983 | 2.731 |
| C2 | -0.203 | -1.195 | 1.694 |
| C3 | -0.771 | -0.540 | 0.854 |
| C4 | -1.410 | 0.259 | -0.197 |
| C5 | -0.397 | 1.058 | -0.968 |
| C6 | 0.732 | 0.358 | -1.683 |
| O7 | 0.565 | -1.042 | -1.749 |
| N8 | -0.546 | 2.325 | -0.956 |
| O9 | 0.473 | 2.946 | -1.705 |
| H10 | 0.505 | -1.425 | 3.664 |
| H11 | -0.085 | -2.909 | 2.912 |
| H12 | 1.473 | -2.237 | 2.437 |
| H13 | -2.131 | 0.951 | 0.236 |
| H14 | -1.938 | -0.407 | -0.880 |
| H15 | 1.676 | 0.636 | -1.206 |
| H16 | 0.778 | 0.722 | -2.707 |
| H17 | 0.582 | -1.388 | -0.853 |
| H18 | 0.244 | 3.874 | -1.624 |

Double bond: C5=N8
Triple bond: C2#C3

C5=N8 Z: C6 and O9 on the same side

C=C(C)CC#CCO

| atom | x (Å) | y (Å) | z (Å) |
| --- | --- | --- | --- |
| C1 | 0.481 | -1.589 | 0.732 |
| C2 | 1.197 | -1.025 | -0.240 |
| C3 | 2.373 | -1.699 | -0.879 |
| C4 | 0.898 | 0.349 | -0.794 |
| C5 | -0.273 | 1.006 | -0.224 |
| C6 | -1.239 | 1.541 | 0.264 |
| C7 | -2.444 | 2.146 | 0.833 |
| O8 | -3.370 | 1.181 | 1.308 |
| H9 | -0.361 | -1.080 | 1.178 |
| H10 | 0.734 | -2.573 | 1.100 |
| H11 | 2.550 | -2.679 | -0.441 |
| H12 | 3.277 | -1.099 | -0.759 |
| H13 | 2.212 | -1.824 | -1.951 |
| H14 | 0.779 | 0.271 | -1.878 |
| H15 | 1.775 | 0.985 | -0.640 |
| H16 | -2.909 | 2.796 | 0.087 |
| H17 | -2.186 | 2.760 | 1.693 |
| H18 | -3.496 | 0.531 | 0.614 |

Double bond: C1=C2
Triple bond: C5#C6

O=C1OC[C@@H]([SiH3])[C@H]1[SiH3]

| atom | x (Å) | y (Å) | z (Å) |
| --- | --- | --- | --- |
| O1 | 2.532 | -0.136 | 1.887 |
| C2 | 1.792 | 0.087 | 0.974 |
| O3 | 2.241 | 0.303 | -0.289 |
| C4 | 1.133 | 0.475 | -1.185 |
| C5 | -0.043 | 0.909 | -0.311 |
| Si6 | -1.726 | 0.678 | -1.115 |
| C7 | 0.279 | 0.153 | 0.994 |
| Si8 | -0.398 | -1.605 | 1.186 |
| H9 | 1.418 | 1.218 | -1.926 |
| H10 | 0.949 | -0.479 | -1.684 |
| H11 | 0.071 | 1.979 | -0.113 |
| H12 | -2.794 | 1.071 | -0.177 |
| H13 | -1.790 | 1.527 | -2.321 |
| H14 | -1.906 | -0.733 | -1.507 |
| H15 | -0.027 | 0.699 | 1.887 |
| H16 | -1.873 | -1.541 | 1.194 |
| H17 | 0.045 | -2.437 | 0.051 |
| H18 | 0.095 | -2.164 | 2.453 |

Double bond: O1=C2

C5 [C@@H]: H11, Si6, C7 clockwise seen from C4